## Tautomeric equilibria, calculated (gas phase, 298.15 K, ±0.3 to 0.8 kcal/mol)

| tautomer A | tautomer B | ΔH (A to B) (kcal/mol) | ΔG (A to B) (kcal/mol) |
| --- | --- | --- | --- |
| C=C(O)Oc1ccc2ccc(C(C)(C)C)nc2c1 | CC(=O)Oc1ccc2ccc(C(C)(C)C)nc2c1 | -24.5 | -25.1 |
| S=C1CC=C(Br)S1 | Sc1ccc(Br)s1 | -8.9 | -9.1 |
| O=P(O)(O)C=C(O)OCCl | O=C(CP(=O)(O)O)OCCl | -17.5 | -17.3 |
| COP(=O)(OC)OCC(O)=NCCl | COP(=O)(OC)OCC(=O)NCCl | -11.4 | -12.1 |
| COP(=O)(OC)OC=C(O)NCCl | COP(=O)(OC)OCC(=O)NCCl | -23.3 | -23.1 |